One bond to hydrogen stretched or pressed: calculated positions (Å) and forces (eV/Å, ±0.009); atoms in the order of the SMILES, hydrogens last

molecule	bond	relaxed length (Å)	length (Å)	force on H, away from its neighbour (eV/Å)	energy above the relaxed shape (eV)
O=C(O)c1ccc(-c2ccc(F)cc2)[nH]1	N15–H23	1.005	1.206	-5.074	0.624
COCC(=O)C[C@H](O)c1ccc(C)cc1	C3–H19	1.098	1.316	-3.663	0.495
CC(C)(C)c1cccnc1S	C1–H12	1.090	0.960	6.348	0.365
CO/C=C/c1cccs1	C7–H16	1.078	1.294	-4.252	0.559
C=CCCC(=O)/C=C(/O)P(C)C	C12–H25	1.085	0.955	6.537	0.375
NC(=O)C/C(O)=C/CCO	C4–H14	1.094	0.963	6.210	0.355

O=C(O)c1ccc(-c2ccc(F)cc2)[nH]1

23
positions, forces
O 1.228 -2.043 -3.410 0.043 -0.055 -0.005
C 0.458 -1.124 -3.577 -0.042 0.059 0.005
O 0.005 -0.758 -4.791 0.021 -0.025 -0.002
C -0.072 -0.307 -2.503 0.167 -0.187 0.008
C -0.931 0.774 -2.468 -0.027 0.030 0.062
C -1.059 1.154 -1.117 0.001 0.011 -0.090
C -0.275 0.294 -0.359 0.136 -0.118 0.102
C -0.055 0.238 1.084 -0.010 0.006 0.003
C -0.187 1.396 1.857 0.003 -0.017 0.024
C 0.011 1.363 3.230 -0.004 -0.010 -0.024
C 0.351 0.159 3.821 -0.008 0.012 0.019
F 0.548 0.123 5.149 0.002 -0.003 -0.005
C 0.490 -1.006 3.092 0.007 -0.007 0.016
C 0.281 -0.960 1.720 -0.006 0.027 -0.001
N 0.309 -0.585 -1.218 3.112 -3.306 1.117
H 0.419 -1.364 -5.419 -0.010 0.017 0.006
H -1.409 1.217 -3.324 -0.001 -0.002 -0.002
H -1.675 1.945 -0.725 -0.004 -0.007 0.009
H -0.431 2.332 1.376 0.003 0.006 -0.007
H -0.084 2.251 3.837 0.001 0.005 0.004
H 0.743 -1.927 3.596 0.003 0.003 -0.004
H 0.353 -1.874 1.148 -0.008 -0.015 0.002
H 1.118 -1.438 -0.949 -3.380 3.579 -1.236

COCC(=O)C[C@H](O)c1ccc(C)cc1

31
positions, forces
C -4.038 -2.694 -1.035 -0.024 -0.049 -0.037
O -2.757 -2.259 -0.634 0.040 -0.214 0.377
C -2.217 -3.092 0.356 -1.964 0.070 2.260
C -0.883 -2.563 0.839 -0.170 0.019 0.179
O -0.206 -3.264 1.564 0.034 -0.018 -0.032
C -0.470 -1.178 0.422 -0.037 -0.010 -0.002
C 0.931 -0.813 0.905 0.017 -0.002 -0.002
O 0.993 -0.832 2.318 0.008 0.017 -0.001
C 1.314 0.557 0.411 -0.009 -0.024 0.001
C 1.673 0.732 -0.925 0.008 0.006 -0.028
C 1.987 1.990 -1.418 -0.006 0.013 0.054
C 1.957 3.112 -0.586 -0.010 -0.045 -0.021
C 2.332 4.468 -1.113 0.024 0.022 0.036
C 1.597 2.929 0.746 0.000 -0.014 0.028
C 1.279 1.667 1.245 0.010 0.045 -0.035
H -4.737 -2.679 -0.194 0.037 0.006 0.017
H -4.384 -2.012 -1.804 0.005 0.020 -0.024
H -3.998 -3.708 -1.442 -0.001 0.009 0.005
H -3.012 -3.162 1.403 2.237 0.168 -2.896
H -2.064 -4.113 -0.011 -0.187 -0.004 0.174
H -0.554 -1.102 -0.663 0.012 0.008 -0.014
H -1.200 -0.469 0.825 0.005 -0.007 -0.003
H 1.639 -1.542 0.494 -0.006 0.001 0.002
H 0.824 -1.745 2.572 -0.004 -0.008 -0.003
H 1.713 -0.126 -1.586 0.003 0.002 -0.001
H 2.266 2.105 -2.457 0.005 0.001 -0.023
H 1.949 5.258 -0.469 -0.001 -0.010 -0.012
H 1.938 4.622 -2.116 -0.012 0.007 -0.024
H 3.416 4.578 -1.164 -0.005 0.000 -0.002
H 1.568 3.784 1.409 -0.003 -0.001 0.000
H 1.012 1.540 2.283 -0.004 -0.004 0.027

CC(C)(C)c1cccnc1S

24
positions, forces
C 1.247 -1.485 -0.889 -5.200 -2.356 -1.968
C 0.177 -0.388 -0.979 -0.102 -0.090 -0.033
C 0.682 0.638 -1.995 -0.008 0.005 -0.007
C -1.136 -0.956 -1.535 0.012 0.044 0.005
C -0.053 0.251 0.394 0.015 0.008 -0.034
C 0.197 1.607 0.598 -0.010 0.018 0.046
C -0.002 2.207 1.836 0.002 -0.021 -0.050
C -0.461 1.417 2.871 -0.010 0.000 0.065
N -0.715 0.116 2.727 0.008 0.005 -0.043
C -0.518 -0.447 1.533 -0.002 -0.015 0.051
S -0.896 -2.181 1.512 -0.008 0.001 0.008
H 2.076 -1.116 -0.577 5.471 2.474 2.060
H 1.413 -1.909 -1.880 -0.094 -0.039 -0.016
H 0.967 -2.295 -0.221 -0.093 -0.035 -0.048
H 0.833 0.135 -2.950 -0.004 0.000 0.001
H 1.635 1.073 -1.696 0.015 0.010 -0.003
H -0.037 1.442 -2.155 0.014 -0.010 0.009
H -1.876 -0.162 -1.640 -0.017 0.002 -0.003
H -0.954 -1.385 -2.522 0.002 -0.003 -0.001
H -1.561 -1.733 -0.906 -0.004 -0.007 0.006
H 0.553 2.214 -0.219 0.003 0.000 -0.002
H 0.195 3.258 1.985 0.000 0.012 0.002
H -0.636 1.825 3.859 0.005 -0.009 -0.032
H -1.243 -2.174 2.804 0.004 0.005 -0.014

CO/C=C/c1cccs1

17
positions, forces
C 2.104 2.306 -1.213 0.013 0.013 -0.009
O 2.604 1.187 -0.505 -0.002 0.005 0.001
C 1.681 0.314 -0.052 -0.004 0.005 0.005
C 0.350 0.382 -0.204 -0.005 -0.020 0.009
C -0.570 -0.612 0.323 -0.042 -0.043 0.020
C -1.937 -0.603 0.201 -0.141 0.069 -0.063
C -2.566 -1.718 0.820 -3.776 -0.629 0.063
C -1.669 -2.560 1.407 -0.235 -0.104 0.040
S -0.058 -2.004 1.208 -0.011 0.018 -0.012
H 2.969 2.899 -1.491 -0.014 -0.006 0.000
H 1.568 1.991 -2.109 0.001 -0.002 0.007
H 1.439 2.897 -0.582 -0.001 -0.003 -0.001
H 2.155 -0.498 0.482 0.010 -0.011 0.000
H -0.108 1.199 -0.741 -0.011 0.024 -0.011
H -2.468 0.181 -0.318 0.003 0.003 -0.004
H -3.844 -1.918 0.831 4.200 0.659 -0.034
H -1.861 -3.474 1.943 0.013 0.020 -0.012

C=CCCC(=O)/C=C(/O)P(C)C

27
positions, forces
C 0.148 1.603 4.106 0.030 0.020 -0.014
C 0.415 0.921 2.993 -0.011 0.013 0.009
C 1.524 1.264 2.047 0.011 0.004 0.001
C 1.011 1.676 0.672 0.002 0.019 0.004
C 0.417 0.532 -0.128 -0.010 -0.025 -0.011
O 0.490 -0.619 0.274 0.012 -0.014 -0.040
C -0.203 0.940 -1.389 -0.001 -0.003 -0.014
C -0.786 0.162 -2.327 0.008 0.014 0.011
O -1.277 0.826 -3.412 -0.009 -0.012 -0.009
P -1.088 -1.658 -2.498 -0.059 0.008 -0.071
C -1.939 -2.094 -0.939 0.013 0.005 0.040
C 0.574 -2.383 -2.260 -2.469 -1.621 -5.544
H -0.670 1.326 4.755 -0.014 -0.008 0.009
H 0.748 2.455 4.399 -0.008 -0.013 0.000
H -0.200 0.070 2.724 -0.002 -0.010 -0.005
H 2.179 0.400 1.926 0.006 -0.005 0.000
H 2.118 2.077 2.466 -0.009 -0.001 0.001
H 0.260 2.466 0.757 0.013 -0.011 -0.002
H 1.821 2.095 0.067 -0.009 -0.005 0.009
H -0.191 2.003 -1.604 -0.002 -0.003 0.003
H -1.670 0.171 -4.001 0.007 0.006 0.002
H -2.897 -1.578 -0.899 0.016 -0.004 -0.008
H -2.135 -3.166 -0.967 -0.004 -0.002 0.002
H -1.341 -1.850 -0.066 -0.017 -0.005 -0.009
H 0.955 -2.139 -1.419 2.591 1.693 5.758
H 0.467 -3.466 -2.318 -0.031 -0.005 -0.080
H 1.219 -2.066 -3.078 -0.052 -0.033 -0.043

NC(=O)C/C(O)=C/CCO

21
positions, forces
N 1.269 -0.795 -2.533 0.041 0.044 0.020
C -0.080 -0.779 -2.662 -0.093 -0.125 0.043
O -0.692 -1.590 -3.331 0.029 0.002 -0.008
C -0.789 0.363 -1.945 -1.093 -4.942 2.992
C -0.375 0.573 -0.523 -0.055 -0.094 0.127
O 0.888 1.088 -0.417 -0.002 0.000 -0.005
C -1.168 0.315 0.525 0.031 0.005 -0.008
C -0.838 0.622 1.960 -0.013 -0.019 -0.013
C 0.177 -0.306 2.599 -0.028 -0.032 0.001
O 1.453 -0.006 2.023 0.056 -0.031 -0.001
H 1.776 -1.544 -2.965 0.005 -0.007 -0.010
H 1.722 -0.156 -1.905 -0.012 -0.022 -0.015
H -1.853 0.157 -2.004 -0.005 -0.083 0.048
H -0.607 1.171 -2.436 1.168 5.213 -3.167
H 1.228 0.873 0.468 -0.007 0.003 -0.019
H -2.133 -0.116 0.305 -0.008 -0.003 0.002
H -0.455 1.641 2.054 0.016 0.029 0.003
H -1.752 0.577 2.550 -0.007 0.004 0.009
H -0.087 -1.348 2.409 0.010 0.017 0.000
H 0.219 -0.139 3.676 0.001 0.002 0.009
H 2.070 -0.713 2.219 -0.036 0.038 -0.009